## Computed conformers (gas phase, atoms numbered as in the SMILES, hydrogens last, ±0.1 kcal/mol)

### C=COC/C=C/CC(C)=O

{"conformer": "1", "shape": "C1-C2-O3-C4 -1°; C2-O3-C4-C5 -178°; O3-C4-C5-C6 -127°; C5-C6-C7-C8 125°; C6-C7-C8-C9 -171°", "delta_e_kcal_per_mol": 0.00}
{"conformer": "2", "shape": "C1-C2-O3-C4 1°; C2-O3-C4-C5 178°; O3-C4-C5-C6 124°; C5-C6-C7-C8 115°; C6-C7-C8-C9 -81°", "delta_e_kcal_per_mol": 0.03}
{"conformer": "3", "shape": "C1-C2-O3-C4 -1°; C2-O3-C4-C5 -179°; O3-C4-C5-C6 -125°; C5-C6-C7-C8 -133°; C6-C7-C8-C9 163°", "delta_e_kcal_per_mol": 0.17}
{"conformer": "4", "shape": "C1-C2-O3-C4 1°; C2-O3-C4-C5 75°; O3-C4-C5-C6 -132°; C5-C6-C7-C8 -112°; C6-C7-C8-C9 81°", "delta_e_kcal_per_mol": 0.34}
{"conformer": "5", "shape": "C1-C2-O3-C4 -4°; C2-O3-C4-C5 81°; O3-C4-C5-C6 7°; C5-C6-C7-C8 116°; C6-C7-C8-C9 -70°", "delta_e_kcal_per_mol": 0.88}

### C=COC/C=C\CC(C)=O

{"conformer": "1", "shape": "C1-C2-O3-C4 1°; C2-O3-C4-C5 179°; O3-C4-C5-C6 109°; C5-C6-C7-C8 -102°; C6-C7-C8-C9 83°", "delta_e_kcal_per_mol": 0.00}
{"conformer": "2", "shape": "C1-C2-O3-C4 -1°; C2-O3-C4-C5 -178°; O3-C4-C5-C6 -133°; C5-C6-C7-C8 -102°; C6-C7-C8-C9 81°", "delta_e_kcal_per_mol": 0.54}
{"conformer": "3", "shape": "C1-C2-O3-C4 -1°; C2-O3-C4-C5 -178°; O3-C4-C5-C6 65°; C5-C6-C7-C8 148°; C6-C7-C8-C9 -168°", "delta_e_kcal_per_mol": 0.85}
{"conformer": "4", "shape": "C1-C2-O3-C4 0°; C2-O3-C4-C5 178°; O3-C4-C5-C6 121°; C5-C6-C7-C8 122°; C6-C7-C8-C9 -176°", "delta_e_kcal_per_mol": 0.88}
{"conformer": "5", "shape": "C1-C2-O3-C4 2°; C2-O3-C4-C5 -76°; O3-C4-C5-C6 141°; C5-C6-C7-C8 -145°; C6-C7-C8-C9 172°", "delta_e_kcal_per_mol": 1.09}

### C=COC/C=C/CF

{"conformer": "1", "shape": "C1-C2-O3-C4 0°; C2-O3-C4-C5 180°; O3-C4-C5-C6 0°; C5-C6-C7-F8 0°", "delta_e_kcal_per_mol": 0.00}
{"conformer": "2", "shape": "C1-C2-O3-C4 -1°; C2-O3-C4-C5 -178°; O3-C4-C5-C6 -123°; C5-C6-C7-F8 123°", "delta_e_kcal_per_mol": 0.48}

### C=COC/C=C\CF

{"conformer": "1", "shape": "C1-C2-O3-C4 0°; C2-O3-C4-C5 -179°; O3-C4-C5-C6 -139°; C5-C6-C7-F8 132°", "delta_e_kcal_per_mol": 0.00}
{"conformer": "2", "shape": "C1-C2-O3-C4 1°; C2-O3-C4-C5 178°; O3-C4-C5-C6 145°; C5-C6-C7-F8 58°", "delta_e_kcal_per_mol": 0.22}
{"conformer": "3", "shape": "C1-C2-O3-C4 1°; C2-O3-C4-C5 178°; O3-C4-C5-C6 119°; C5-C6-C7-F8 119°", "delta_e_kcal_per_mol": 0.26}
{"conformer": "4", "shape": "C1-C2-O3-C4 0°; C2-O3-C4-C5 -180°; O3-C4-C5-C6 9°; C5-C6-C7-F8 169°", "delta_e_kcal_per_mol": 0.34}
{"conformer": "5", "shape": "C1-C2-O3-C4 -5°; C2-O3-C4-C5 76°; O3-C4-C5-C6 28°; C5-C6-C7-F8 160°", "delta_e_kcal_per_mol": 0.56}

### C=COC/C=C\CN

{"conformer": "1", "shape": "C1-C2-O3-C4 0°; C2-O3-C4-C5 -178°; O3-C4-C5-C6 -133°; C5-C6-C7-N8 130°; C6-C7-N8-H18 177°", "delta_e_kcal_per_mol": 0.00}
{"conformer": "2", "shape": "C1-C2-O3-C4 0°; C2-O3-C4-C5 179°; O3-C4-C5-C6 -64°; C5-C6-C7-N8 103°; C6-C7-N8-H18 176°", "delta_e_kcal_per_mol": 0.43}
{"conformer": "3", "shape": "C1-C2-O3-C4 -1°; C2-O3-C4-C5 -177°; O3-C4-C5-C6 -122°; C5-C6-C7-N8 -122°; C6-C7-N8-H18 66°", "delta_e_kcal_per_mol": 0.47}
{"conformer": "4", "shape": "C1-C2-O3-C4 -1°; C2-O3-C4-C5 -180°; O3-C4-C5-C6 -148°; C5-C6-C7-N8 -56°; C6-C7-N8-H18 -176°", "delta_e_kcal_per_mol": 0.48}
{"conformer": "5", "shape": "C1-C2-O3-C4 -1°; C2-O3-C4-C5 79°; O3-C4-C5-C6 141°; C5-C6-C7-N8 -132°; C6-C7-N8-H18 66°", "delta_e_kcal_per_mol": 1.06}

### C=COC/C=C/COC

{"conformer": "1", "shape": "C1-C2-O3-C4 1°; C2-O3-C4-C5 179°; O3-C4-C5-C6 125°; C5-C6-C7-O8 123°; C6-C7-O8-C9 -71°", "delta_e_kcal_per_mol": 0.00}
{"conformer": "2", "shape": "C1-C2-O3-C4 0°; C2-O3-C4-C5 -179°; O3-C4-C5-C6 -125°; C5-C6-C7-O8 122°; C6-C7-O8-C9 -72°", "delta_e_kcal_per_mol": 0.22}
{"conformer": "3", "shape": "C1-C2-O3-C4 -6°; C2-O3-C4-C5 82°; O3-C4-C5-C6 3°; C5-C6-C7-O8 0°; C6-C7-O8-C9 -179°", "delta_e_kcal_per_mol": 0.55}
{"conformer": "4", "shape": "C1-C2-O3-C4 0°; C2-O3-C4-C5 179°; O3-C4-C5-C6 -3°; C5-C6-C7-O8 122°; C6-C7-O8-C9 177°", "delta_e_kcal_per_mol": 0.57}
{"conformer": "5", "shape": "C1-C2-O3-C4 0°; C2-O3-C4-C5 -179°; O3-C4-C5-C6 0°; C5-C6-C7-O8 10°; C6-C7-O8-C9 82°", "delta_e_kcal_per_mol": 0.59}